Conformers of CS(=O)(=O)[C@H]1COC[C@]2(OC(F)(F)F)[C@@H](CCc3cnno3)C[C@@H]12, computed (gas phase, atoms numbered as in the SMILES, hydrogens last, from a machine-learned potential, ±0.4 kJ/mol)

conformer: shape | energy above the lowest (kJ/mol)
1: C1-S2-C5-C6 -46°; C8-C9-O10-C11 -52°; C9-O10-C11-F12 -154°; C9-C15-C16-C17 166°; C15-C16-C17-C18 57°; S2 on C5 axial; O10 on C9 axial; C15 on C9 equatorial; C23 on C24 equatorial | 0.0
2: C1-S2-C5-C6 -47°; C8-C9-O10-C11 -52°; C9-O10-C11-F12 -34°; C9-C15-C16-C17 169°; C15-C16-C17-C18 180°; S2 on C5 axial; O10 on C9 axial; C15 on C9 equatorial; C23 on C24 equatorial | 5.7
3: C1-S2-C5-C6 -47°; C8-C9-O10-C11 -50°; C9-O10-C11-F12 -37°; C9-C15-C16-C17 -84°; C15-C16-C17-C18 176°; S2 on C5 axial; O10 on C9 axial; C15 on C9 equatorial; C23 on C24 equatorial | 5.8
4: C1-S2-C5-C6 75°; C8-C9-O10-C11 -50°; C9-O10-C11-F12 -31°; C9-C15-C16-C17 167°; C15-C16-C17-C18 57° | 6.4
5: C1-S2-C5-C6 74°; C8-C9-O10-C11 -50°; C9-O10-C11-F12 -151°; C9-C15-C16-C17 166°; C15-C16-C17-C18 62° | 7.7